# Conformers of COC(=O)c1cc(C(C)(C)C)sc1NO (computed, isolated molecules, atoms numbered as in the SMILES, hydrogens last, machine-learned potential, ±0.4 kJ/mol)

conformer: shape | relative energy (kJ/mol)
- 1: C1-O2-C3-O4 0°; O2-C3-C5-C6 1°; C6-C7-C8-C9 122°; S12-C13-N14-O15 35°; C13-N14-O15-H30 -125°; hydrogen bond N14-H···O4 2.07 Å | 0.00
- 2: C1-O2-C3-O4 -1°; O2-C3-C5-C6 -2°; C6-C7-C8-C9 -124°; S12-C13-N14-O15 -124°; C13-N14-O15-H30 -81°; hydrogen bond O15-H···O4 1.84 Å | 8.64
- 3: C1-O2-C3-O4 0°; O2-C3-C5-C6 177°; C6-C7-C8-C9 180°; S12-C13-N14-O15 -33°; C13-N14-O15-H30 123° | 12.72